Relaxed molecules, computed positions (Å). Atoms in the order of the SMILES, hydrogens last

**C/C(=C/O)Cc1ccccc1**

atom x y z
C1 0.93 -0.53 2.31
C2 1.28 -1.00 0.93
C3 2.55 -1.07 0.55
O4 3.03 -1.44 -0.68
C5 0.12 -1.34 0.03
C6 -0.64 -0.12 -0.45
C7 0.05 0.97 -0.99
C8 -0.65 2.08 -1.45
C9 -2.03 2.12 -1.38
C10 -2.72 1.04 -0.84
C11 -2.03 -0.07 -0.38
H12 0.27 0.34 2.27
H13 0.39 -1.31 2.86
H14 1.81 -0.26 2.88
H15 3.36 -0.81 1.22
H16 2.29 -1.67 -1.25
H17 -0.57 -1.99 0.57
H18 0.45 -1.92 -0.84
H19 1.13 0.95 -1.03
H20 -0.10 2.92 -1.87
H21 -2.57 2.98 -1.74
H22 -3.80 1.06 -0.78
H23 -2.57 -0.91 0.04

Angles: C1–C2–C3 120°, C1–C2–C5 116°, C3–C2–C5 124°, C2–C3–O4 127°, C2–C5–C6 113°, C5–C6–C7 120°, C5–C6–C11 121°, C7–C6–C11 119°, C6–C7–C8 120°, C7–C8–C9 121°, C8–C9–C10 120°, C9–C10–C11 120°, C6–C11–C10 121°

**C=C[C@@H]1C=C(CO)C1**

atom x y z
C1 1.37 2.96 0.28
C2 0.70 1.83 0.48
C3 0.60 0.73 -0.52
C4 -0.80 0.21 -0.81
C5 -0.56 -1.02 -0.35
C6 -1.38 -2.26 -0.22
O7 -1.44 -2.72 1.12
C8 0.87 -0.72 0.03
H9 1.41 3.73 1.04
H10 1.89 3.15 -0.65
H11 0.18 1.67 1.42
H12 1.18 0.96 -1.41
H13 -1.67 0.69 -1.25
H14 -0.93 -3.07 -0.79
H15 -2.38 -2.08 -0.63
H16 -1.78 -2.00 1.66
H17 1.10 -0.76 1.10
H18 1.63 -1.28 -0.52

Angles: C1–C2–C3 124°, C2–C3–C4 116°, C2–C3–C8 116°, C4–C3–C8 85°, C3–C4–C5 95°, C4–C5–C6 134°, C4–C5–C8 94°, C6–C5–C8 132°, C5–C6–O7 112°, C3–C8–C5 86°

**COC/C(O)=C\c1ccc(C#N)cc1**

atom x y z
C1 0.60 1.94 -2.92
O2 1.58 2.25 -1.94
C3 1.37 1.54 -0.74
C4 1.80 0.10 -0.91
O5 2.86 -0.05 -1.74
C6 1.23 -0.99 -0.37
C7 0.10 -1.00 0.56
C8 -0.85 -2.03 0.46
C9 -1.94 -2.08 1.31
C10 -2.11 -1.09 2.28
C11 -3.25 -1.14 3.16
N12 -4.16 -1.17 3.87
C13 -1.17 -0.07 2.41
C14 -0.07 -0.03 1.56
H15 0.61 0.88 -3.17
H16 0.83 2.52 -3.80
H17 -0.40 2.21 -2.55
H18 0.33 1.60 -0.42
H19 2.00 2.03 0.01
H20 3.00 0.80 -2.17
H21 1.63 -1.95 -0.67
H22 -0.72 -2.79 -0.29
H23 -2.67 -2.88 1.22
H24 -1.29 0.67 3.18
H25 0.67 0.73 1.70

Angles: C1–O2–C3 112°, O2–C3–C4 110°, C3–C4–O5 113°, C3–C4–C6 127°, O5–C4–C6 119°, C4–C6–C7 126°, C6–C7–C8 119°, C6–C7–C14 123°, C8–C7–C14 118°, C7–C8–C9 121°, C8–C9–C10 120°, C9–C10–C11 120°, C9–C10–C13 120°, C11–C10–C13 120°, C10–C11–N12 179°, C10–C13–C14 120°, C7–C14–C13 121°

**C/N=C(\C=O)CC(F)(F)F**

atom x y z
C1 -1.30 1.33 -1.63
N2 -0.93 0.95 -0.28
C3 0.17 0.34 -0.05
C4 1.17 -0.03 -1.11
O5 2.30 -0.35 -0.83
C6 0.52 -0.04 1.36
C7 0.08 -1.45 1.69
F8 0.60 -2.34 0.84
F9 0.47 -1.79 2.92
F10 -1.25 -1.58 1.63
H11 -2.15 2.01 -1.57
H12 -1.61 0.45 -2.20
H13 -0.50 1.84 -2.17
H14 0.84 0.02 -2.15
H15 0.01 0.63 2.05
H16 1.59 0.01 1.51

Angles: C1–N2–C3 121°, N2–C3–C4 124°, N2–C3–C6 119°, C4–C3–C6 116°, C3–C4–O5 122°, C3–C6–C7 112°, C6–C7–F8 112°, C6–C7–F9 111°, C6–C7–F10 112°, F8–C7–F9 108°, F8–C7–F10 107°, F9–C7–F10 108°

**FC(F)(F)c1ccc([C@@H]2CCC=C[C@@H]2Cl)cc1**

atom x y z
F1 3.11 -4.22 0.82
C2 2.43 -3.98 -0.31
F3 1.57 -5.00 -0.46
F4 3.30 -4.05 -1.32
C5 1.72 -2.66 -0.26
C6 1.46 -1.97 -1.45
C7 0.77 -0.77 -1.40
C8 0.33 -0.24 -0.19
C9 -0.43 1.06 -0.19
C10 -0.28 1.91 1.07
C11 -0.85 3.30 0.83
C12 -2.18 3.26 0.14
C13 -2.67 2.16 -0.44
C14 -1.92 0.87 -0.51
Cl15 -2.69 -0.31 0.63
C16 0.59 -0.94 0.99
C17 1.29 -2.14 0.95
H18 1.80 -2.37 -2.39
H19 0.58 -0.23 -2.32
H20 -0.05 1.66 -1.03
H21 -0.83 1.43 1.89
H22 0.76 1.96 1.37
H23 -0.95 3.84 1.78
H24 -0.15 3.89 0.22
H25 -2.76 4.17 0.13
H26 -3.66 2.18 -0.89
H27 -2.03 0.41 -1.48
H28 0.25 -0.55 1.94
H29 1.49 -2.68 1.87

Angles: F1–C2–F3 106°, F1–C2–F4 107°, F1–C2–C5 112°, F3–C2–F4 107°, F3–C2–C5 112°, F4–C2–C5 112°, C2–C5–C6 120°, C2–C5–C17 120°, C6–C5–C17 120°, C5–C6–C7 119°, C6–C7–C8 121°, C7–C8–C9 119°, C7–C8–C16 119°, C9–C8–C16 122°, C8–C9–C10 116°, C8–C9–C14 113°, C10–C9–C14 110°, C9–C10–C11 110°, C10–C11–C12 112°, C11–C12–C13 123°, C12–C13–C14 123°, C9–C14–C13 112°, C9–C14–Cl15 111°, C13–C14–Cl15 109°, C8–C16–C17 120°, C5–C17–C16 120°

**CN(C)[C@@H]1CCC=C1C1CC1**

atom x y z
C1 2.09 0.36 -0.85
N2 1.44 -0.78 -0.24
C3 2.00 -2.02 -0.74
C4 -0.02 -0.76 -0.35
C5 -0.61 -0.73 -1.78
C6 -1.84 0.20 -1.71
C7 -1.61 0.98 -0.44
C8 -0.63 0.46 0.31
C9 -0.20 0.86 1.66
C10 -1.03 0.40 2.85
C11 -0.99 1.86 2.46
H12 1.64 1.29 -0.49
H13 3.15 0.36 -0.57
H14 2.05 0.36 -1.95
H15 3.06 -2.04 -0.54
H16 1.53 -2.86 -0.24
H17 1.86 -2.14 -1.83
H18 -0.36 -1.65 0.18
H19 -0.86 -1.73 -2.15
H20 0.12 -0.31 -2.47
H21 -1.92 0.84 -2.59
H22 -2.77 -0.37 -1.65
H23 -2.21 1.83 -0.16
H24 0.86 0.83 1.82
H25 -1.94 -0.14 2.62
H26 -0.51 0.09 3.74
H27 -1.87 2.28 2.02
H28 -0.43 2.53 3.10

Angles: C1–N2–C3 111°, C1–N2–C4 114°, C3–N2–C4 112°, N2–C4–C5 117°, N2–C4–C8 112°, C5–C4–C8 103°, C4–C5–C6 106°, C5–C6–C7 103°, C6–C7–C8 112°, C4–C8–C7 111°, C4–C8–C9 120°, C7–C8–C9 128°, C8–C9–C10 118°, C8–C9–C11 121°, C10–C9–C11 60°, C9–C10–C11 59°, C9–C11–C10 61°

**COC/C=C\C=N\P(C)C**

atom x y z
C1 -2.90 2.39 -0.25
O2 -2.09 3.37 0.37
C3 -0.75 2.94 0.53
C4 -0.63 1.92 1.62
C5 -0.15 0.67 1.52
C6 0.33 0.04 0.29
N7 0.78 -1.16 0.31
P8 1.32 -1.80 -1.22
C9 0.55 -3.45 -1.07
C10 3.01 -2.25 -0.69
H11 -2.51 2.14 -1.24
H12 -2.94 1.47 0.35
H13 -3.89 2.81 -0.34
H14 -0.19 3.83 0.80
H15 -0.36 2.57 -0.43
H16 -0.99 2.25 2.58
H17 -0.12 0.03 2.39
H18 0.29 0.62 -0.64
H19 0.96 -4.11 -1.84
H20 -0.53 -3.37 -1.22
H21 0.74 -3.88 -0.08
H22 2.99 -2.77 0.28
H23 3.46 -2.91 -1.44
H24 3.63 -1.36 -0.61

Angles: C1–O2–C3 112°, O2–C3–C4 111°, C3–C4–C5 127°, C4–C5–C6 126°, C5–C6–N7 120°, C6–N7–P8 116°, N7–P8–C9 97°, N7–P8–C10 97°, C9–P8–C10 98°

**O=C(CCF)C(=O)COC(F)(F)F**

atom x y z
O1 -0.65 -1.01 1.38
C2 -0.18 0.03 1.00
C3 0.34 1.11 1.91
C4 -0.17 0.96 3.32
F5 -1.53 1.25 3.34
C6 -0.06 0.29 -0.50
O7 0.48 1.28 -0.93
C8 -0.66 -0.80 -1.38
O9 -0.54 -0.47 -2.75
C10 0.50 -1.04 -3.37
F11 0.37 -2.37 -3.47
F12 0.58 -0.54 -4.59
F13 1.66 -0.82 -2.74
H14 0.08 2.09 1.51
H15 1.43 1.06 1.90
H16 -0.04 -0.06 3.69
H17 0.33 1.66 3.99
H18 -1.73 -0.87 -1.16
H19 -0.22 -1.76 -1.14

Angles: O1–C2–C3 124°, O1–C2–C6 119°, C3–C2–C6 116°, C2–C3–C4 112°, C3–C4–F5 109°, C2–C6–O7 122°, C2–C6–C8 114°, O7–C6–C8 124°, C6–C8–O9 111°, C8–O9–C10 115°, O9–C10–F11 112°, O9–C10–F12 108°, O9–C10–F13 113°, F11–C10–F12 108°, F11–C10–F13 106°, F12–C10–F13 109°